Calculated effects of one substituent (isolated molecules)

Length of the B-C bond

substituent: molecule, length of the B-C bond (Å)
trimethylsilyl: C[Si](C)(C)CBCN, 1.533
methyl: CCBCN, 1.559
4-methoxyphenyl: COc1ccc(CBCN)cc1, 1.561
fluoromethyl: NCBCCF, 1.563
2-thienyl: NCBCc1cccs1, 1.568

Length of the C-C bond

substituent: molecule, length of the C-C bond (Å)
chloro: COC(=O)c1cccc(CCl)c1, 1.494
H: COC(=O)c1cccc(C)c1, 1.502
propargyl: C#CCCc1cccc(C(=O)OC)c1, 1.503
methoxymethyl: COCCc1cccc(C(=O)OC)c1, 1.504
hydroxy: COC(=O)c1cccc(CO)c1, 1.506

Length of the C-Si bond

substituent: molecule, length of the C-Si bond (Å)
bromo: NC(=O)C[SiH2]Br, 1.873
cyanomethyl: N#CC[SiH2]CC(N)=O, 1.873
2-furyl: NC(=O)C[SiH2]c1ccco1, 1.877
H: NC(=O)C[SiH3], 1.881
4-chlorophenyl: NC(=O)C[SiH2]c1ccc(Cl)cc1, 1.887